Calculated positions (Å), relaxed molecules. Atoms in the order of the SMILES, hydrogens last

C/N=C(\N)COc1ccccc1:

Double bond: N2=C3
Aromatic bonds: C7:C8, C7:C12, C8:C9, C9:C10, C10:C11, C11:C12

Angles: C1–N2–C3 116°, N2–C3–N4 127°, N2–C3–C5 118°, N4–C3–C5 114°, C3–C5–O6 113°, C5–O6–C7 117°, O6–C7–C8 115°, O6–C7–C12 125°, C8–C7–C12 120°, C7–C8–C9 120°, C8–C9–C10 120°, C9–C10–C11 119°, C10–C11–C12 121°, C7–C12–C11 119°

C1: at (2.38, 1.54, -2.21)
N2: at (2.26, 1.07, -0.85)
C3: at (1.21, 1.43, -0.22)
N4: at (0.19, 2.22, -0.69)
C5: at (1.08, 1.05, 1.24)
O6: at (-0.26, 0.75, 1.61)
C7: at (-0.78, -0.43, 1.15)
C8: at (-2.09, -0.69, 1.55)
C9: at (-2.72, -1.86, 1.14)
C10: at (-2.05, -2.77, 0.33)
C11: at (-0.75, -2.50, -0.06)
C12: at (-0.10, -1.33, 0.34)
H13: at (3.32, 1.20, -2.63)
H14: at (2.35, 2.63, -2.27)
H15: at (1.58, 1.14, -2.85)
H16: at (-0.67, 2.17, -0.17)
H17: at (0.09, 2.30, -1.68)
H18: at (1.36, 1.90, 1.86)
H19: at (1.76, 0.22, 1.45)
H20: at (-2.59, 0.03, 2.19)
H21: at (-3.73, -2.06, 1.46)
H22: at (-2.54, -3.68, 0.01)
H23: at (-0.22, -3.20, -0.70)
H24: at (0.90, -1.13, 0.00)

O=C(/C=C/c1ccco1)COc1ccccc1:

Double bonds: O1=C2, C3=C4
Aromatic bonds: C5:C6, C5:O9, C6:C7, C7:C8, C8:O9, C12:C13, C12:C17, C13:C14, C14:C15, C15:C16, C16:C17

Angles: O1–C2–C3 123°, O1–C2–C10 119°, C3–C2–C10 118°, C2–C3–C4 120°, C3–C4–C5 125°, C4–C5–C6 131°, C4–C5–O9 119°, C6–C5–O9 110°, C5–C6–C7 106°, C6–C7–C8 106°, C7–C8–O9 110°, C5–O9–C8 107°, C2–C10–O11 115°, C10–O11–C12 117°, O11–C12–C13 116°, O11–C12–C17 125°, C13–C12–C17 120°, C12–C13–C14 120°, C13–C14–C15 121°, C14–C15–C16 119°, C15–C16–C17 121°, C12–C17–C16 120°

O1: at (0.25, -3.14, 0.80)
C2: at (0.62, -1.99, 0.98)
C3: at (1.03, -1.09, -0.12)
C4: at (0.94, -1.51, -1.39)
C5: at (1.30, -0.73, -2.54)
C6: at (1.24, -1.01, -3.88)
C7: at (1.73, 0.15, -4.55)
C8: at (2.06, 1.04, -3.58)
O9: at (1.80, 0.52, -2.35)
C10: at (0.69, -1.45, 2.40)
O11: at (0.64, -0.04, 2.50)
C12: at (-0.55, 0.55, 2.22)
C13: at (-0.57, 1.94, 2.32)
C14: at (-1.73, 2.64, 2.05)
C15: at (-2.89, 1.97, 1.67)
C16: at (-2.87, 0.59, 1.57)
C17: at (-1.70, -0.13, 1.84)
H18: at (1.38, -0.10, 0.13)
H19: at (0.56, -2.50, -1.58)
H20: at (0.88, -1.92, -4.31)
H21: at (1.83, 0.30, -5.61)
H22: at (2.46, 2.03, -3.60)
H23: at (1.66, -1.74, 2.81)
H24: at (-0.09, -1.93, 2.99)
H25: at (0.34, 2.45, 2.62)
H26: at (-1.74, 3.72, 2.14)
H27: at (-3.80, 2.52, 1.46)
H28: at (-3.76, 0.05, 1.27)
H29: at (-1.71, -1.21, 1.74)